**Electron affinities of radicals, calculated (gas phase, 298.15 K, from a machine-learned potential, ±1.9 kJ/mol)**

radical: anion, electron affinity (kJ/mol)
- O=CN1C=C[N]C=C1: O=CN1C=C[N-]C=C1, 129
- CCCS[CH]C(C)=O: CCCS[CH-]C(C)=O, 177
- [CH2]C(=O)CSCCC: [CH2-]C(=O)CSCCC, 201
- O=CC1=N[N]CC1: O=CC1=N[N-]CC1, 229
- CSN1CCC([S])C1: CSN1CCC([S-])C1, 236